**Conformers, computed (gas phase, atoms numbered as in the SMILES, hydrogens last, machine-learned potential, ±0.1 kcal/mol)**

CC(=O)[C@@H](Cl)CC[S@](C)=O:

conformer: shape, relative energy (kcal/mol)
- 1: C1-C2-C4-Cl5 81°; C2-C4-C6-C7 57°; C4-C6-C7-S8 51°; C6-C7-S8-C9 56°, 0.00
- 2: C1-C2-C4-Cl5 78°; C2-C4-C6-C7 86°; C4-C6-C7-S8 -56°; C6-C7-S8-C9 180°, 0.35
- 3: C1-C2-C4-Cl5 71°; C2-C4-C6-C7 174°; C4-C6-C7-S8 -79°; C6-C7-S8-C9 170°, 0.78
- 4: C1-C2-C4-Cl5 68°; C2-C4-C6-C7 175°; C4-C6-C7-S8 -79°; C6-C7-S8-C9 171°, 0.79
- 5: C1-C2-C4-Cl5 18°; C2-C4-C6-C7 -84°; C4-C6-C7-S8 63°; C6-C7-S8-C9 59°, 1.57

C=C[C@@H](N)c1cc2c(CN)nc(OC)cc2cc1C(F)(F)F:

- 1: C1-C2-C3-N4 -8°; C2-C3-N4-H27 -62°; C2-C3-C5-C6 -77°; C7-C8-C9-N10 178°; C8-C9-N10-H32 56°, 0.00
- 2: C1-C2-C3-N4 123°; C2-C3-N4-H27 -176°; C2-C3-C5-C6 -76°; C7-C8-C9-N10 79°; C8-C9-N10-H32 -59°, 0.28
- 3: C1-C2-C3-N4 6°; C2-C3-N4-H27 71°; C2-C3-C5-C6 -39°; C7-C8-C9-N10 68°; C8-C9-N10-H32 -179°, 0.74
- 4: C1-C2-C3-N4 3°; C2-C3-N4-H27 72°; C2-C3-C5-C6 -41°; C7-C8-C9-N10 76°; C8-C9-N10-H32 175°, 2.05
- 5: C1-C2-C3-N4 125°; C2-C3-N4-H27 66°; C2-C3-C5-C6 -63°; C7-C8-C9-N10 -66°; C8-C9-N10-H32 -178°, 2.74

O=[N+]([O-])[C@@H]1CCC[C@H](Cl)O1:

- 1: O1-N2-C4-C5 178°; N2 on C4 axial; Cl9 on C8 axial, 0.00
- 2: O1-N2-C4-C5 96°; N2 on C4 equatorial; Cl9 on C8 equatorial, 2.13
- 3: O1-N2-C4-C5 91°, 3.31
- 4: O1-N2-C4-C5 108°, 3.63
- 5: O1-N2-C4-C5 22°, 4.16

CCOc1cnc(S(C)(=O)=O)cc1N:

- 1: C1-C2-O3-C4 179°; C2-O3-C4-C5 0°; N6-C7-S8-C9 47°; C12-C13-N14-H25 -164°, 0.00
- 2: C1-C2-O3-C4 76°; C2-O3-C4-C5 5°; N6-C7-S8-C9 49°; C12-C13-N14-H25 -23°, 1.12
- 3: C1-C2-O3-C4 77°; C2-O3-C4-C5 5°; N6-C7-S8-C9 -47°; C12-C13-N14-H25 164°, 1.13

C[C@@H](CN(O)CCO)[C@@]12OCC[C@@H]1O[C@@H]2/N=C/c1cn[nH]n1:

- 1: C1-C2-C3-N4 170°; C2-C3-N4-O5 61°; C3-N4-O5-H29 -87°; C3-N4-C6-C7 179°; N4-C6-C7-O8 78°; hydrogen bond O5-H···O10 1.87 Å; hydrogen bond O8-H···O5 1.99 Å, 0.00
- 2: C1-C2-C3-N4 58°; C2-C3-N4-O5 88°; C3-N4-O5-H29 -82°; C3-N4-C6-C7 -179°; N4-C6-C7-O8 79°; hydrogen bond O5-H···O10 1.83 Å; hydrogen bond O8-H···O5 1.97 Å, 0.65
- 3: C1-C2-C3-N4 64°; C2-C3-N4-O5 84°; C3-N4-O5-H29 -89°; C3-N4-C6-C7 173°; N4-C6-C7-O8 -57°; hydrogen bond O5-H···O10 1.86 Å, 1.17
- 4: C1-C2-C3-N4 -63°; C2-C3-N4-O5 -73°; C3-N4-O5-H29 129°; C3-N4-C6-C7 -82°; N4-C6-C7-O8 -57°, 4.34
- 5: C1-C2-C3-N4 -70°; C2-C3-N4-O5 -71°; C3-N4-O5-H29 177°; C3-N4-C6-C7 -167°; N4-C6-C7-O8 -62°; hydrogen bond O5-H···O8 1.97 Å, 4.88

CC(C)[C@@]1(C)CNc2[nH]c(B(O)O)nc2[C@H]1CCc1c[nH]cn1:

- 1: C1-C2-C4-C5 63°; N9-C10-B11-O12 2°; C10-B11-O12-H38 -179°; C10-B11-O13-H39 1°; C15-C16-C17-C18 -28°, 0.00
- 2: C1-C2-C4-C5 168°; N9-C10-B11-O12 0°; C10-B11-O12-H38 180°; C10-B11-O13-H39 0°; C15-C16-C17-C18 -80°, 1.92
- 3: C1-C2-C4-C5 -68°; N9-C10-B11-O12 180°; C10-B11-O12-H38 0°; C10-B11-O13-H39 180°; C15-C16-C17-C18 -86°, 2.47
- 4: C1-C2-C4-C5 42°; N9-C10-B11-O12 179°; C10-B11-O12-H38 0°; C10-B11-O13-H39 179°; C15-C16-C17-C18 -76°, 3.43
- 5: C1-C2-C4-C5 -59°; N9-C10-B11-O12 179°; C10-B11-O12-H38 0°; C10-B11-O13-H39 180°; C15-C16-C17-C18 -167°, 3.96